## Torsional profiles of CN(C)[C@@H]1CCCC1=O (calculated, isolated molecules, the rest relaxed at each angle, atoms numbered as in the SMILES, hydrogens last, ±0.4 kJ/mol)

C1-N2-C4-C5 angle (degrees): energy (kJ/mol)
-150: 10.5
-120: 27.8
-90: 15.4
-60: 11.9
-30: 28.4
0: 32.6
30: 17.1
60: 6.0
90: 12.7
120: 16.3
150: 6.0
180: 0.0